Deprotonation enthalpies of CC(C)(C#N)CCO, calculated (isolated molecules, 298.15 K, ±0.02 eV)

ion formed: atom; deprotonation enthalpy (eV)
- CC(C)(C#N)CC[O-]: O; 15.777